# Calculated deprotonation enthalpies (isolated molecules, 298.15 K, ±1.8 kJ/mol)

## C#CN1CCN=N1

ion formed: atom, deprotonation enthalpy (kJ/mol)
[C-]#CN1CCN=N1: C, 1550

## CO[SiH2]CC(C)=O

CO[SiH2][CH-]C(C)=O: C, 1471
[CH2-]C(=O)C[SiH2]OC: C, 1521

## C=CC(CCc1ncn(C=O)n1)C1(NC)CCCC1N(O)CO

C=CC(CCc1ncn(C=O)n1)C1(NC)CCCC1N(O)C[O-]: O, 1487
C=CC(CCc1ncn(C=O)n1)C1(NC)CCCC1N([O-])CO: O, 1501